Relaxed molecules: calculated positions (Å); atoms in no particular order

H1: at (0.602, 0.240, 1.704)
H2: at (-1.360, 1.525, 2.472)
H3: at (1.055, 1.345, -2.791)
H4: at (1.729, -1.361, 0.147)
H5: at (-1.306, -1.219, -0.158)
H6: at (-0.719, -0.837, 2.154)
H7: at (-2.911, 0.649, -0.249)
C8: at (0.754, -1.817, -0.011)
C9: at (-0.336, -0.767, 0.064)
S10: at (-3.068, 0.732, 1.076)
C11: at (-0.400, -0.091, 1.424)
H12: at (2.554, 1.534, -1.847)
O13: at (-0.234, 0.185, -0.997)
C14: at (1.670, 0.918, -2.000)
H15: at (-0.989, 1.887, 0.791)
C16: at (-1.334, 1.108, 1.466)
H17: at (0.745, -2.314, -0.980)
H18: at (0.600, -2.567, 0.763)
O19: at (0.987, 0.948, -0.765)
H20: at (1.961, -0.098, -2.263)

SMILES: COO[C@@H](C)CCS

---

C1: at (-0.003, -0.645, 0.821)
O2: at (-0.816, 1.185, -1.356)
C3: at (1.589, 0.290, 3.043)
H4: at (-2.177, 0.710, -3.513)
C5: at (-0.281, -0.966, -0.449)
O6: at (-0.851, -0.644, -2.664)
H7: at (-0.474, 0.974, -3.909)
H8: at (-0.213, -2.004, -0.730)
H9: at (0.088, 1.760, 2.939)
O10: at (-0.040, 0.606, 1.305)
H11: at (-0.495, 0.124, 3.265)
H12: at (0.285, -1.418, 1.525)
H13: at (-1.337, -0.427, -4.605)
H14: at (3.692, -0.390, 3.546)
C15: at (2.705, -0.078, 3.312)
C16: at (0.231, 0.711, 2.699)
C17: at (-1.235, 0.216, -3.739)
C18: at (-0.668, -0.004, -1.487)

SMILES: C#CCO/C=C\C(=O)OC